## Computed heats of reaction (isolated molecules, 298.15 K, machine-learned potential, ±3 kJ/mol)

reaction: type | heat of reaction (kJ/mol) | ΔG (kJ/mol)
- NC(=O)CC(=O)C=CCCc1ccccc1 + C → C=CC(=O)CC(N)=O + CCCc1ccccc1: exchange of groups with methane | 34.3 | 18.5
- C=Cc1cc([N+](=O)[O-])no1 + O → O=[N+]([O-])c1cc(CCO)on1: addition of water to the C=C bond | -29.7 | 15.5
- C#Cc1cc(C(N)=O)ccn1 + C → C#Cc1cc(C)ccn1 + NC=O: exchange of groups with methane | 25.4 | 12.4
- NC1CCN(Cl)CC1 + ClCl → NC1(Cl)CCN(Cl)CC1 + Cl: chlorination of a saturated carbon | -155.1 | -151.0
- COP(=O)(OC)OC=CCC=O + Cl → COP(=O)(OC)OCC(Cl)CC=O: addition of hydrogen chloride to the C=C bond | -65.9 | -17.7
- CC(=O)ON1CCC(C(C)C)CC1 + ClCl → CC(=O)ON1CCC(C(C)C)C(Cl)C1 + Cl: chlorination of a saturated carbon | -128.0 | -124.6